## Vibrations (computed, isolated molecules, harmonic)

### O=[N+]([O-])CCc1cccc(C(F)(F)F)c1, C9H8F3NO2

Harmonic vibrations (cm^-1): 9, 20, 35, 71, 109, 129, 167, 223, 319, 328, 343, 358, 422, 458, 482, 513, 559, 588, 621, 657, 669, 699, 717, 750, 817, 862, 884, 917, 944, 976, 1003, 1007, 1019, 1066, 1097, 1123, 1178, 1191, 1207, 1212, 1230, 1254, 1328, 1348, 1357, 1370, 1382, 1413, 1482, 1485, 1488, 1531, 1615, 1644, 1666, 3066, 3095, 3124, 3171, 3186, 3187, 3204, 3218
Zero-point energy: 4.500 eV
Entropy at 298.15 K (vibrations below 60 cm^-1 counted as 60): 482.0 J/(mol K)
Rotational constants (GHz): 1.244, 0.303, 0.287

### O=[N+]([O-])CCc1cccc(CO)c1, C9H11NO3

Harmonic vibrations (cm^-1): 20, 32, 36, 67, 111, 169, 184, 263, 316, 342, 362, 417, 455, 481, 508, 574, 619, 642, 696, 714, 736, 804, 878, 901, 925, 931, 976, 986, 999, 1015, 1020, 1061, 1069, 1122, 1178, 1190, 1205, 1210, 1254, 1274, 1317, 1345, 1366, 1376, 1380, 1414, 1422, 1479, 1483, 1488, 1514, 1526, 1614, 1640, 1659, 3027, 3064, 3093, 3094, 3122, 3165, 3170, 3175, 3186, 3204, 3832
Zero-point energy: 5.263 eV
Entropy at 298.15 K (vibrations below 60 cm^-1 counted as 60): 464.0 J/(mol K)
Rotational constants (GHz): 1.329, 0.478, 0.426

### O=[N+]([O-])CCc1cccc(F)c1, C8H8FNO2

Harmonic vibrations (cm^-1): 26, 36, 70, 128, 192, 242, 321, 348, 445, 460, 481, 518, 530, 615, 628, 698, 708, 734, 800, 874, 889, 914, 928, 975, 994, 1010, 1022, 1065, 1104, 1168, 1179, 1209, 1253, 1289, 1312, 1340, 1369, 1376, 1414, 1482, 1486, 1490, 1529, 1616, 1642, 1664, 3064, 3094, 3123, 3170, 3191, 3192, 3205, 3221
Zero-point energy: 4.143 eV
Entropy at 298.15 K (vibrations below 60 cm^-1 counted as 60): 424.5 J/(mol K)
Rotational constants (GHz): 1.787, 0.554, 0.518

### O=[N+]([O-])CCc1cccc(S)c1, C8H9NO2S

Harmonic vibrations (cm^-1): 24, 36, 64, 121, 133, 178, 191, 254, 338, 386, 418, 444, 482, 517, 602, 619, 690, 695, 709, 796, 846, 877, 898, 910, 939, 981, 991, 998, 1016, 1068, 1112, 1137, 1188, 1207, 1240, 1255, 1315, 1347, 1367, 1373, 1413, 1466, 1482, 1486, 1516, 1614, 1626, 1643, 2718, 3064, 3092, 3122, 3170, 3174, 3180, 3187, 3204
Zero-point energy: 4.334 eV
Entropy at 298.15 K (vibrations below 60 cm^-1 counted as 60): 449.0 J/(mol K)
Rotational constants (GHz): 1.210, 0.546, 0.436

### O=[N+]([O-])c1cccc(CCCO)c1, C9H11NO3

Harmonic vibrations (cm^-1): 24, 42, 50, 108, 150, 176, 231, 252, 274, 346, 368, 404, 435, 482, 504, 541, 601, 682, 704, 750, 776, 818, 831, 875, 928, 933, 952, 962, 1004, 1018, 1061, 1077, 1099, 1115, 1121, 1170, 1181, 1238, 1242, 1268, 1319, 1326, 1346, 1370, 1386, 1392, 1459, 1475, 1480, 1500, 1520, 1530, 1591, 1632, 1669, 3013, 3038, 3054, 3058, 3092, 3116, 3175, 3204, 3223, 3240, 3858
Zero-point energy: 5.261 eV
Entropy at 298.15 K (vibrations below 60 cm^-1 counted as 60): 457.4 J/(mol K)
Rotational constants (GHz): 1.217, 0.541, 0.406

### OCCCc1cccc(-c2ccccc2)c1, C15H16O

Harmonic vibrations (cm^-1): 24, 41, 55, 92, 103, 122, 174, 242, 253, 267, 296, 336, 361, 400, 413, 460, 483, 522, 556, 623, 628, 641, 710, 718, 724, 768, 787, 816, 857, 860, 900, 921, 923, 940, 959, 990, 993, 1005, 1013, 1019, 1041, 1058, 1074, 1077, 1100, 1101, 1118, 1170, 1173, 1187, 1201, 1217, 1238, 1269, 1298, 1319, 1324, 1325, 1345, 1358, 1370, 1390, 1455, 1458, 1478, 1487, 1498, 1518, 1528, 1541, 1622, 1635, 1650, 1656, 3012, 3036, 3050, 3054, 3087, 3108, 3167, 3172, 3177, 3181, 3183, 3191, 3197, 3199, 3208, 3857
Zero-point energy: 7.387 eV
Entropy at 298.15 K (vibrations below 60 cm^-1 counted as 60): 498.9 J/(mol K)
Rotational constants (GHz): 0.896, 0.302, 0.253